**Conformers (computed, isolated molecules, atoms numbered as in the SMILES, hydrogens last, from a machine-learned potential, ±0.004 eV)**

**C#CN1CCN(Cl)CC1**

conformer,shape,relative energy (eV)
1,differs in other angles,0.000
2,differs in other angles,0.016
3,differs in other angles,0.060
4,differs in other angles,0.076

**O=N[C@@H](CO)Cc1ccccc1**

conformer,shape,relative energy (eV)
1,O1-N2-C3-C4 -10°; N2-C3-C4-O5 72°; C3-C4-O5-H16 -72°; N2-C3-C6-C7 169°; C3-C6-C7-C8 -87°; hydrogen bond O5-H···O1 2.27 Å,0.000
2,O1-N2-C3-C4 146°; N2-C3-C4-O5 64°; C3-C4-O5-H16 -62°; N2-C3-C6-C7 -180°; C3-C6-C7-C8 -87°,0.020
3,O1-N2-C3-C4 -2°; N2-C3-C4-O5 -66°; C3-C4-O5-H16 73°; N2-C3-C6-C7 168°; C3-C6-C7-C8 107°; hydrogen bond O5-H···O1 2.25 Å,0.044
4,O1-N2-C3-C4 4°; N2-C3-C4-O5 -70°; C3-C4-O5-H16 74°; N2-C3-C6-C7 -73°; C3-C6-C7-C8 79°; hydrogen bond O5-H···O1 2.27 Å,0.049
5,O1-N2-C3-C4 147°; N2-C3-C4-O5 -62°; C3-C4-O5-H16 72°; N2-C3-C6-C7 -180°; C3-C6-C7-C8 101°,0.067

**O=C[C@@H]1C[C@@H]2CCC[C@]2(Cl)NCO1**

conformer,shape,relative energy (eV)
1,O1-C2-C3-C4 -44°,0.000
2,O1-C2-C3-C4 -42°,0.063
3,O1-C2-C3-C4 -32°,0.104
4,O1-C2-C3-C4 122°,0.123
5,O1-C2-C3-C4 -33°,0.254